Computed conformers (isolated molecules, atoms numbered as in the SMILES, hydrogens last, ±0.4 kJ/mol):

**NCc1ccncc1[N+](=O)[O-]**

conformer,shape,ΔE (kJ/mol)
1,H12-N1-C2-C3 77°; N1-C2-C3-C4 12°; C7-C8-N9-O10 -29°,0.0
2,H12-N1-C2-C3 -55°; N1-C2-C3-C4 94°; C7-C8-N9-O10 -149°,0.3
3,H12-N1-C2-C3 -76°; N1-C2-C3-C4 121°; C7-C8-N9-O10 136°,4.6

**NCc1cnccc1-c1ccccc1**

conformer,shape,ΔE (kJ/mol)
1,H15-N1-C2-C3 -174°; N1-C2-C3-C4 89°; C7-C8-C9-C10 46°,0.0
2,H15-N1-C2-C3 -53°; N1-C2-C3-C4 112°; C7-C8-C9-C10 -58°,2.0
3,H15-N1-C2-C3 -67°; N1-C2-C3-C4 -109°; C7-C8-C9-C10 -118°,6.1
4,H15-N1-C2-C3 -63°; N1-C2-C3-C4 -69°; C7-C8-C9-C10 -55°,7.1
5,H15-N1-C2-C3 -57°; N1-C2-C3-C4 -60°; C7-C8-C9-C10 53°,8.1

**NCc1cnccc1Br**

conformer,shape,ΔE (kJ/mol)
1,H10-N1-C2-C3 62°; N1-C2-C3-C4 104°,0.0
2,H10-N1-C2-C3 -170°; N1-C2-C3-C4 6°,3.7
3,H10-N1-C2-C3 -178°; N1-C2-C3-C4 98°,4.2
4,H10-N1-C2-C3 -60°; N1-C2-C3-C4 0°,4.7

**NCc1cnccc1C(F)(F)F**

conformer,shape,ΔE (kJ/mol)
1,H13-N1-C2-C3 -55°; N1-C2-C3-C4 87°; C7-C8-C9-F10 -5°,0.0
2,H13-N1-C2-C3 -69°; N1-C2-C3-C4 -79°; C7-C8-C9-F10 127°,1.9
3,H13-N1-C2-C3 68°; N1-C2-C3-C4 -116°; C7-C8-C9-F10 91°,7.5

**NCc1cnccc1C1CC1**

conformer,shape,ΔE (kJ/mol)
1,H12-N1-C2-C3 62°; N1-C2-C3-C4 100°; C7-C8-C9-C10 34°,0.0
2,H12-N1-C2-C3 -175°; N1-C2-C3-C4 7°; C7-C8-C9-C10 28°,1.8
3,H12-N1-C2-C3 -173°; N1-C2-C3-C4 8°; C7-C8-C9-C10 -92°,1.8
4,H12-N1-C2-C3 176°; N1-C2-C3-C4 -89°; C7-C8-C9-C10 42°,1.9
5,H12-N1-C2-C3 57°; N1-C2-C3-C4 86°; C7-C8-C9-C10 89°,4.3

**NCc1cnccc1C=O**

conformer,shape,ΔE (kJ/mol)
1,H11-N1-C2-C3 -177°; N1-C2-C3-C4 116°; C7-C8-C9-O10 -4°,0.0
2,H11-N1-C2-C3 168°; N1-C2-C3-C4 -4°; C7-C8-C9-O10 -174°,2.7
3,H11-N1-C2-C3 -60°; N1-C2-C3-C4 0°; C7-C8-C9-O10 180°,5.5
4,H11-N1-C2-C3 61°; N1-C2-C3-C4 101°; C7-C8-C9-O10 -1°,6.1
5,H11-N1-C2-C3 167°; N1-C2-C3-C4 108°; C7-C8-C9-O10 163°,6.5